Geometry (calculated, isolated molecules, Å, at the energy minimum)

34
C16H17F
C 2.5556 -0.0526 -3.5984
C 1.6758 0.5225 0.7180
C 0.8256 0.3610 1.7322
H -0.9999 -1.2409 0.1013
C -1.6531 -1.2738 0.9637
C -2.4207 -0.3090 3.0207
F -4.2477 -3.3511 2.3645
H -0.7089 1.5416 2.6012
C -0.8947 1.6629 0.4906
H 3.2234 -1.1765 -1.7393
C -3.3748 -2.3386 2.2197
H 3.3198 0.3127 -4.2801
H -0.3501 2.3892 -1.3912
H 2.0591 2.0591 -0.6918
C -0.0409 1.8211 -0.5211
C 1.4355 0.9233 -3.1768
H -3.9902 -1.4027 4.0364
C 2.9259 -0.1967 -2.1061
H 2.1418 -0.9795 -3.9918
H 0.8175 -0.5229 -1.6714
H 1.7957 1.9538 -3.1704
C 1.3396 1.2403 -0.5531
H -1.8855 2.0977 0.4314
H 3.6794 0.5384 -1.8170
C -2.5511 -2.3224 1.1067
H -2.3723 0.4732 3.7671
C -0.5847 0.8807 1.7360
H -2.6209 -3.1158 0.3774
C 1.5110 0.3179 -1.7566
H 1.1367 -0.1885 2.6128
C -1.5761 -0.2563 1.9161
H 0.4860 0.8801 -3.7055
C -3.3299 -1.3516 3.1837
H 2.6731 0.1032 0.7910

Structure: Fc1ccc([C@H]2C=C[C@@H](C3CCC3)C=C2)cc1

34
C16H17F
H -1.2839 -0.1758 -2.1308
H 0.5518 2.3610 -1.7168
H -2.0885 4.8805 -2.3687
C -0.7879 3.8328 -0.8338
C -0.4833 2.4160 -1.3715
F 0.5354 -5.5872 3.3772
H -1.8263 1.3131 -0.1656
H -1.0322 -1.8027 1.5470
C -0.2080 -2.4912 1.6818
C 0.9754 0.2624 1.0242
C -1.4238 2.7208 -2.5595
H -2.4430 2.4058 -2.3278
C 0.2378 -1.0225 -0.9765
H 0.0139 2.0822 1.3814
C 1.1708 -0.9810 0.2018
H 2.2010 -0.9894 -0.1724
H -0.3954 4.6314 -2.8303
C -0.7804 1.2092 -0.4855
H -1.6410 3.8078 -0.1532
C -0.3777 -3.6231 2.4674
H -1.1494 2.3481 -3.5439
H 3.0154 -2.9229 0.7578
C 0.0966 1.2204 0.7288
C 1.9152 -4.2596 2.0190
C 0.6931 -4.4876 2.6193
H 0.0219 4.3930 -0.3716
H 2.7243 -4.9596 2.1638
C 1.0117 -2.2244 1.0579
H -1.3157 -3.8422 2.9556
H 0.2907 -1.9084 -1.5985
H 1.5866 0.3490 1.9149
C 2.0640 -3.1174 1.2359
C -0.6402 -0.0618 -1.2658
C -1.2290 4.2233 -2.2613

Structure: Fc1ccc([C@H]2C=C[C@H](C3CCC3)C=C2)cc1

26
C11H10ClNO3
H 0.4788 0.2358 -3.3659
C -0.8969 -1.4374 -0.1687
H 0.9527 -2.6810 1.2794
H -2.8393 -0.8588 -0.8979
O 2.9767 -0.2559 1.4274
H 0.9639 1.3036 0.3736
O -2.0908 1.6866 1.1699
H 2.3248 -2.3637 0.1912
H -1.2895 -1.8913 0.7314
C 1.4377 -1.9356 0.6518
O -0.9692 2.6119 -0.5377
N 0.9324 -0.3723 2.4620
Cl -2.3450 0.5158 -3.3291
H 0.7497 2.5968 1.5345
C 0.1025 -0.2382 -2.4716
C 1.8862 -0.7690 1.5142
C 0.4784 -1.4185 -0.3899
H 2.0329 -0.7927 -1.7311
C 0.9660 -0.8193 -1.5526
C -1.7750 -0.8595 -1.0792
C 0.3225 1.6551 1.1787
H -1.8750 2.7606 -0.8405
C 0.2495 0.6886 2.3241
C -1.2631 -0.2566 -2.2182
C -1.0499 1.9644 0.6354
H -0.4611 0.9308 3.1086

Structure: O=C(O)C/C=N\C(=O)Cc1ccc(Cl)cc1

7
C2HFN2O
H 1.4703 -1.0844 -0.4250
N -1.0888 0.7970 0.3249
F -0.1330 0.9884 -1.7865
C 0.6311 -0.5208 -0.0674
C -0.1615 0.4343 -0.5986
N -0.9101 0.1268 1.3778
O 0.1920 -0.7412 1.1747

Structure: Fc1conn1